Computed enthalpies of isomers (gas phase, 298.15 K, machine-learned potential, ±0.3 kcal/mol)

**C11H19NO2S2**

isomer: enthalpy above the lowest of these (kcal/mol)
CS[C@]1(OC(=O)[C@@H]2CCCCN2)CCCS1: 0.9
CS[C@]1(OC(=O)[C@H]2CCCCN2)CCCS1: 0.0

**C14H19F**

CC(C)(C)[C@H]1CC[C@H]1c1ccc(F)cc1: 4.0
CC(C)(C)[C@H]1CC[C@@H]1c1ccc(F)cc1: 0.0